Enthalpies of homolysis of CN1CCC(CO)CC1 (calculated, gas phase, 298.15 K, ±0.5 kcal/mol)

bond: radicals formed | enthalpy of homolysis (kcal/mol)
- C-N: [CH3] (methyl radical) + OCC1CC[N]CC1 | 80.8
- C-C: CN1CC[CH]CC1 + [CH2]O | 86.2
- C-H: CN1[CH]CC(CO)CC1 + [H] (hydrogen atom) | 92.1
- C-H: [CH2]N1CCC(CO)CC1 + [H] (hydrogen atom) | 92.6
- C-O: [CH2]C1CCN(C)CC1 + [OH] (hydroxyl radical) | 94.5
- C-H: CN1CCC([CH]O)CC1 + [H] (hydrogen atom) | 95.3
- C-H: CN1CC[C](CO)CC1 + [H] (hydrogen atom) | 97.8
- C-H: CN1C[CH]C(CO)CC1 + [H] (hydrogen atom) | 100.6
- O-H: CN1CCC(C[O])CC1 + [H] (hydrogen atom) | 104.6